**Computed electron affinities of radicals (isolated molecules, 298.15 K, ±0.4 kcal/mol)**

{"radical": "C#CCC=N[O]", "anion": "C#CCC=N[O-]", "electron_affinity_kcal_per_mol": 40.9}
{"radical": "[C]#CCC=NO", "anion": "[C-]#CCC=NO", "electron_affinity_kcal_per_mol": 71.7}